## Calculated enthalpies of isomers of C8H13NO (gas phase, 298.15 K, machine-learned potential, ±0.5 kcal/mol)

| isomer | ΔH relative to the lowest isomer listed (kcal/mol) |
| --- | --- |
| CC(=O)C1=C[C@@H](N(C)C)C1 | 11.3 |
| CC(=O)[C@@H]1C=C(N(C)C)C1 | 5.7 |
| CC(C)(C)C1=C[C@@H]1C(N)=O | 0.0 |